# Proton affinities, computed (gas phase, 298.15 K, ±2 kJ/mol)

## C=CC1CN(C(C)C)CCO1

| ion formed | atom | proton affinity (kJ/mol) |
| --- | --- | --- |
| C=CC1C[NH+](C(C)C)CCO1 | N | 966 |
| C=CC1CN(C(C)C)CC[OH+]1 | O | 844 |

## C=CC1CN(C(N)=O)CCO1

| ion formed | atom | proton affinity (kJ/mol) |
| --- | --- | --- |
| C=CC1CN(C(N)=[OH+])CCO1 | O | 906 |

## C=CC1CN(C)CCO1

| ion formed | atom | proton affinity (kJ/mol) |
| --- | --- | --- |
| C=CC1C[NH+](C)CCO1 | N | 946 |
| C=CC1CN(C)CC[OH+]1 | O | 830 |

## C=CC1CN(C2CC2)CCO1

| ion formed | atom | proton affinity (kJ/mol) |
| --- | --- | --- |
| C=CC1C[NH+](C2CC2)CCO1 | N | 948 |
| C=CC1CN(C2CC2)CC[OH+]1 | O | 843 |

## C=CC1CN(C=C)CCO1

| ion formed | atom | proton affinity (kJ/mol) |
| --- | --- | --- |
| C=CC1C[NH+](C=C)CCO1 | N | 917 |
| C=CC1CN(C=C)CC[OH+]1 | O | 828 |

## C=CC1CN(C=O)CCO1

| ion formed | atom | proton affinity (kJ/mol) |
| --- | --- | --- |
| C=CC1CN(C=[OH+])CCO1 | O | 888 |
| C=CC1CN(C=O)CC[OH+]1 | O | 806 |

## C=CC1CN(CC)CCO1

| ion formed | atom | proton affinity (kJ/mol) |
| --- | --- | --- |
| C=CC1C[NH+](CC)CCO1 | N | 957 |
| C=CC1CN(CC)CC[OH+]1 | O | 842 |

## C=CC1CN(CO)CCO1

| ion formed | atom | proton affinity (kJ/mol) |
| --- | --- | --- |
| C=CC1C[NH+](CO)CCO1 | N | 936 |

## C=CC1CN(Cc2ccccc2)CCO1

| ion formed | atom | proton affinity (kJ/mol) |
| --- | --- | --- |
| C=CC1C[NH+](Cc2ccccc2)CCO1 | N | 964 |
| C=CC1CN(Cc2ccccc2)CC[OH+]1 | O | 845 |

## C=CC1CN(N(C)C)CCO1

| ion formed | atom | proton affinity (kJ/mol) |
| --- | --- | --- |
| C=CC1C[NH+](N(C)C)CCO1 | N | 945 |
| C=CC1CN([NH+](C)C)CCO1 | N | 942 |
| C=CC1CN(N(C)C)CC[OH+]1 | O | 842 |

## C=CC1CN(N)CCO1

| ion formed | atom | proton affinity (kJ/mol) |
| --- | --- | --- |
| C=CC1C[NH+](N)CCO1 | N | 926 |
| C=CC1CN([NH3+])CCO1 | N | 894 |
| C=CC1CN(N)CC[OH+]1 | O | 825 |

## C=CC1CN(O)CCO1

| ion formed | atom | proton affinity (kJ/mol) |
| --- | --- | --- |
| C=CC1C[NH+](O)CCO1 | N | 894 |
| C=CC1CN(O)CC[OH+]1 | O | 831 |